Calculated vibrations (gas phase, harmonic)

C=C(/C=C\B(O)O)OC, C5H9BO3

Frequencies (harmonic, cm-1): 45, 62, 99, 116, 224, 242, 258, 354, 415, 433, 466, 509, 554, 616, 634, 716, 721, 777, 799, 821, 863, 963, 1002, 1023, 1038, 1117, 1185, 1188, 1231, 1307, 1364, 1395, 1410, 1467, 1489, 1503, 1518, 1633, 1693, 3027, 3096, 3133, 3160, 3176, 3186, 3278, 3851, 3893
Zero-point energy: 90.1 kcal/mol
Entropy at 298.15 K (vibrations below 60 cm^-1 counted as 60): 410.8 J/(mol K)
Rotational constants (GHz): 2.499, 1.175, 0.947

C[C@]12CCOC[C@@H]1CC[C@H](B(O)O)C2, C10H19BO3

Frequencies (harmonic, cm-1): 24, 64, 111, 137, 161, 193, 240, 247, 261, 296, 340, 347, 365, 417, 424, 439, 480, 496, 532, 538, 554, 588, 643, 667, 710, 806, 826, 856, 893, 904, 908, 946, 975, 991, 1001, 1018, 1024, 1037, 1044, 1067, 1094, 1116, 1122, 1159, 1170, 1190, 1206, 1214, 1230, 1247, 1272, 1280, 1315, 1322, 1328, 1338, 1357, 1370, 1371, 1382, 1392, 1395, 1396, 1418, 1424, 1437, 1476, 1490, 1492, 1498, 1505, 1517, 1519, 1523, 2982, 2995, 3003, 3008, 3014, 3022, 3023, 3030, 3039, 3050, 3070, 3074, 3077, 3089, 3104, 3109, 3124, 3852, 3880
Zero-point energy: 184.0 kcal/mol
Entropy at 298.15 K (vibrations below 60 cm^-1 counted as 60): 473.4 J/(mol K)
Rotational constants (GHz): 1.428, 0.395, 0.361

C[C@]12CCO[C@]1(C#Cn1nc3c(n1)CCCC3)CCS2, C15H19N3OS

Frequencies (harmonic, cm-1): 8, 26, 32, 69, 107, 110, 132, 160, 209, 216, 232, 250, 291, 309, 315, 325, 345, 353, 385, 410, 441, 467, 480, 491, 507, 556, 586, 619, 642, 652, 676, 691, 718, 734, 769, 812, 831, 832, 861, 871, 923, 928, 943, 963, 966, 982, 983, 986, 990, 1004, 1055, 1065, 1084, 1106, 1136, 1160, 1163, 1184, 1185, 1197, 1208, 1228, 1234, 1254, 1257, 1270, 1270, 1285, 1288, 1303, 1324, 1345, 1353, 1373, 1374, 1383, 1391, 1410, 1446, 1486, 1487, 1487, 1491, 1496, 1500, 1504, 1505, 1522, 1525, 1550, 1576, 2336, 3028, 3035, 3041, 3042, 3044, 3063, 3080, 3081, 3089, 3092, 3094, 3100, 3102, 3115, 3121, 3128, 3135, 3140, 3148
Zero-point energy: 203.9 kcal/mol
Entropy at 298.15 K (vibrations below 60 cm^-1 counted as 60): 563.3 J/(mol K)
Rotational constants (GHz): 0.815, 0.136, 0.132